**Effects of one substituent (computed, isolated molecules, 298.15 K, machine-learned potential, ±0.5 kcal/mol)**

Bond dissociation enthalpy:

substituent,molecule,product,bond dissociation enthalpy (kcal/mol)
tert-butyl,CC(C)(C)C(N)C(=O)OCF,CC(C)(C)C([NH])C(=O)OCF + [H],101.1
H,NCC(=O)OCF,[NH]CC(=O)OCF + [H],101.1
ethyl,CCC(N)C(=O)OCF,CCC([NH])C(=O)OCF + [H],101.5
mercapto,NC(S)C(=O)OCF,[NH]C(S)C(=O)OCF + [H],101.7
carboxy,NC(C(=O)O)C(=O)OCF,[NH]C(C(=O)O)C(=O)OCF + [H],103.8
acetoxy,CC(=O)OC(N)C(=O)OCF,CC(=O)OC([NH])C(=O)OCF + [H],104.2
fluoro,NC(F)C(=O)OCF,[NH]C(F)C(=O)OCF + [H],106.3
chloro,NC(Cl)C(=O)OCF,[NH]C(Cl)C(=O)OCF + [H],106.7

Hydrogenation of the C=O bond with [H][H]:

substituent,molecule,product,reaction enthalpy (kcal/mol)
cyano,N#CCC(=O)C(O)C(=O)O,N#CCC(O)C(O)C(=O)O,-20.6
vinyl,C=CCC(=O)C(O)C(=O)O,C=CCC(O)C(O)C(=O)O,-17.2
4-methylphenyl,Cc1ccc(CC(=O)C(O)C(=O)O)cc1,Cc1ccc(CC(O)C(O)C(=O)O)cc1,-16.2
hydroxy,O=C(O)C(O)C(=O)CO,O=C(O)C(O)C(O)CO,-15.4
H,CC(=O)C(O)C(=O)O,CC(O)C(O)C(=O)O,-15.4
dimethylphosphino,CP(C)CC(=O)C(O)C(=O)O,CP(C)CC(O)C(O)C(=O)O,-14.8
4-fluorophenyl,O=C(O)C(O)C(=O)Cc1ccc(F)cc1,O=C(O)C(O)C(O)Cc1ccc(F)cc1,-14.6
trimethylsilyl,C[Si](C)(C)CC(=O)C(O)C(=O)O,C[Si](C)(C)CC(O)C(O)C(=O)O,-11.3

Proton affinity:

substituent,molecule,product,proton affinity (kcal/mol)
fluoro,CN(C)c1ccc(F)nn1,CN(C)c1ccc(F)n[nH+]1,227.5
acetyl,CC(=O)c1ccc(N(C)C)nn1,CC(=O)c1ccc(N(C)C)[nH+]n1,229.0
mercapto,CN(C)c1ccc(S)nn1,CN(C)c1ccc(S)n[nH+]1,232.5
H,CN(C)c1cccnn1,CN(C)c1cccn[nH+]1,233.1
ethyl,CCc1ccc(N(C)C)nn1,CCc1ccc(N(C)C)[nH+]n1,237.0
benzyl,CN(C)c1ccc(Cc2ccccc2)nn1,CN(C)c1ccc(Cc2ccccc2)n[nH+]1,237.6
isopropyl,CC(C)c1ccc(N(C)C)nn1,CC(C)c1ccc(N(C)C)[nH+]n1,237.7
amino,CN(C)c1ccc(N)nn1,CN(C)c1ccc(N)n[nH+]1,238.7